Computed effects of one substituent (isolated molecules, 298.15 K, ±0.5 kcal/mol)

Bond dissociation enthalpy:

substituent	molecule	product	bond dissociation enthalpy (kcal/mol)
vinyl	C=CCOC(=O)C(O)C(F)(F)F	[CH2]C=C + [O]C(=O)C(O)C(F)(F)F	78.6
chloro	O=C(OCCl)C(O)C(F)(F)F	[O]C(=O)C(O)C(F)(F)F + [CH2]Cl	89.3
H	COC(=O)C(O)C(F)(F)F	[CH3] + [O]C(=O)C(O)C(F)(F)F	92.2
cyclopropyl	O=C(OCC1CC1)C(O)C(F)(F)F	[O]C(=O)C(O)C(F)(F)F + [CH2]C1CC1	92.3
hydroxymethyl	O=C(OCCO)C(O)C(F)(F)F	[O]C(=O)C(O)C(F)(F)F + [CH2]CO	94.7
tert-butyl	CC(C)(C)COC(=O)C(O)C(F)(F)F	[CH2]C(C)(C)C + [O]C(=O)C(O)C(F)(F)F	96.0
hydroxy	O=C(OCO)C(O)C(F)(F)F	[O]C(=O)C(O)C(F)(F)F + [CH2]O	96.8
fluoro	O=C(OCF)C(O)C(F)(F)F	[O]C(=O)C(O)C(F)(F)F + [CH2]F	97.0

substituent	molecule	product	bond dissociation enthalpy (kcal/mol)
methoxycarbonyl	COCC#CC(=O)OC	CO[CH]C#CC(=O)OC + [H]	80.9
oxiranyl	COCC#CC1CO1	CO[CH]C#CC1CO1 + [H]	83.2
aminomethyl	COCC#CCN	CO[CH]C#CCN + [H]	83.7
2-oxopropyl	COCC#CCC(C)=O	CO[CH]C#CCC(C)=O + [H]	83.9
H	C#CCOC	C#C[CH]OC + [H]	83.9
benzyl	COCC#CCc1ccccc1	CO[CH]C#CCc1ccccc1 + [H]	83.9
propargyl	C#CCC#CCOC	C#CCC#C[CH]OC + [H]	84.0
2-hydroxyethyl	COCC#CCCO	CO[CH]C#CCCO + [H]	85.5

Proton affinity:

substituent	molecule	product	proton affinity (kcal/mol)
trifluoromethyl	FC(F)(F)C1COOC1	FC(F)(F)C1CO[OH+]C1	174.0
4-pyridyl	c1cc(C2COOC2)ccn1	c1cc(C2CO[OH+]C2)ccn1	180.4
hydroxy	OC1COOC1	OC1CO[OH+]C1	182.3
phenyl	c1ccc(C2COOC2)cc1	c1ccc(C2CO[OH+]C2)cc1	184.7
ethyl	CCC1COOC1	CCC1CO[OH+]C1	184.7
methoxycarbonyl	COC(=O)C1COOC1	COC(=O)C1CO[OH+]C1	184.8
2-furyl	c1coc(C2COOC2)c1	c1coc(C2CO[OH+]C2)c1	189.8
2-hydroxyethyl	OCCC1COOC1	OCCC1CO[OH+]C1	202.4